Isomers, calculated (gas phase, 298.15 K):

**C14H20N2O (±0.3 kcal/mol)**

isomer: enthalpy above the lowest of these (kcal/mol)
CC(C)(C)c1ccccc1/N=C/[C@@H]1CCNO1: 0.0
CC(C)(C)c1ccccc1/N=C\[C@@H]1CCNO1: 2.0

**C7H10O2 (±0.19 kcal/mol)**

C=CO[C@@H](C=O)/C=C/C: 0.0
C=CO[C@@H](C=O)/C=C\C: 1.8

**C14H14N2O (±0.3 kcal/mol)**

CC(=O)N[C@@H]1C[C@H]1/C=C/c1ccc(C#N)cc1: 0.9
CC(=O)N[C@@H]1C[C@@H]1/C=C/c1ccc(C#N)cc1: 1.0
CC(=O)N[C@@H]1C[C@@H]1/C=C\c1ccc(C#N)cc1: 0.6
CC(=O)N[C@@H]1C[C@H]1/C=C\c1ccc(C#N)cc1: 0.0

**C9H13ClO (±0.5 kcal/mol)**

O=C[C@@H]1[C@@H]2CCC[C@@H]2C[C@H]1Cl: 0.0
Cc1cc(Cl)oc1C(C)(C)C: 9.8

**C8H11FO3 (±0.2 kcal/mol)**

C=C[C@@H](OC/C=C\F)C(=O)OC: 0.0
C=C[C@@H](OC/C=C/F)C(=O)OC: 0.2

**C15H16N4O2 (±0.3 kcal/mol)**

O=C(O[C@@H]1CCCN1/C=C/c1ccccc1)c1ncn[nH]1: 0.0
O=C(O[C@@H]1CCCN1/C=C\c1ccccc1)c1ncn[nH]1: 3.5

**C8H13NOSi (±0.5 kcal/mol)**

C=C[C@@H](CC#N)OC/C=C/[SiH3]: 47.0
Nc1ccc([C@@H](O)C[SiH3])cc1: 0.0
Nc1ccc(C[C@@H](O)[SiH3])cc1: 4.9
N[C@@H]([SiH3])COc1ccccc1: 16.0
CC(=O)N[C@H]1C=C[C@@H]([SiH3])C=C1: 10.6

**C13H23FN2O3S2 (±0.9 kcal/mol)**

CC[C@@H](N)N([C@H]1C[C@@H](F)CS1)[C@@H]1C[C@H](O)O[C@@]1(C)C(=O)S: 0.0
CCOc1ncsc1[C@@](C)(CS(N)(=O)=O)[C@H](F)C(C)(C)C: 3.7